Enthalpies of isomers, calculated (isolated molecules, 298.15 K)

**C12H8O4 (±0.7 kcal/mol)**

isomer	enthalpy above the lowest of these (kcal/mol)
O=C(O)c1ccc2cccc(C(=O)O)c2c1	0.0
O=C(Oc1ccccc1)C(=O)c1ccco1	58.8

**C8H15N2OP (±0.5 kcal/mol)**

isomer	enthalpy above the lowest of these (kcal/mol)
Cc1cc(N)oc1[C@H](N)P(C)C	0.0
CNc1c[nH]c(OC)c1P(C)C	13.8
COC[P@](C)[C@@]1(C#N)CCCN1	17.2
CCN(CP(C)C)c1ccno1	29.4
CP(C)N1CC[C@]2(/C=N/O)C[C@H]12	44.8

**C5H13PSi (±0.17 kcal/mol)**

isomer	enthalpy above the lowest of these (kcal/mol)
CP(C)[C@H]1C[C@@H]1[SiH3]	0.0
CP(C)[C@H]1C[C@H]1[SiH3]	1.2

**C19H22N2OS (±0.3 kcal/mol)**

isomer	enthalpy above the lowest of these (kcal/mol)
CC[C@]1(N(C)c2ccccc2)CSC[C@H]1C(=O)c1ccccn1	0.0
CC[C@]1(N(C)c2ccccc2)CSC[C@@H]1C(=O)c1ccccn1	2.0